Reaction enthalpies from bond strengths, computed (gas phase, 298.15 K, bond dissociation enthalpies in kcal/mol, ±0.5 kcal/mol)

Cc1cccc(C2CO2)c1 + hydrogen chloride (Cl) → Cc1cccc(C2CO2)c1Cl + hydrogen ([H][H])
Broken: C-H in Cc1cccc(C2CO2)c1 112.8, Cl-H in hydrogen chloride (Cl) 103.0
Formed: C-Cl in Cc1cccc(C2CO2)c1Cl 97.5, H-H in hydrogen ([H][H]) 104.1
ΔH = 215.8 - 201.6 = 14.2 kcal/mol

CC(C)(C)CCCCCF + methane (C) → CCCCCF + neopentane (CC(C)(C)C)
Broken: C-C in CC(C)(C)CCCCCF 88.0, C-H in methane (C) 104.7
Formed: C-C in CCCCCF 89.4, C-H in neopentane (CC(C)(C)C) 102.5
ΔH = 192.7 - 191.9 = 0.8 kcal/mol